# Acidities, calculated (gas phase, 298.15 K, ±0.5 kcal/mol)

## NNc1nc(CO)ns1

ion formed: atom | deprotonation enthalpy (kcal/mol)
N[N-]c1nc(CO)ns1: N | 337.1
[NH-]Nc1nc(CO)ns1: N | 358.8
NNc1nc(C[O-])ns1: O | 371.7

## NCc1cc(Cc2ccccc2)[nH]n1

NCc1cc(Cc2ccccc2)[n-]n1: N | 347.4
[NH-]Cc1cc(Cc2ccccc2)[nH]n1: N | 394.3

## N#CC(N)C(=O)OCF

N#C[C-](N)C(=O)OCF: C | 332.5
N#CC([NH-])C(=O)OCF: N | 364.4